## Computed conformers of C#CCN(C)c1ccccc1C=O (isolated molecules, atoms numbered as in the SMILES, hydrogens last, ±0.1 kcal/mol)

{"conformer": "1", "shape": "C2-C3-N4-C5 63°; C3-N4-C6-C7 110°; C10-C11-C12-O13 -16°", "energy_above_the_lowest_kcal_per_mol": 0.00}
{"conformer": "2", "shape": "C2-C3-N4-C5 57°; C3-N4-C6-C7 21°; C10-C11-C12-O13 17°", "energy_above_the_lowest_kcal_per_mol": 0.46}
{"conformer": "3", "shape": "C2-C3-N4-C5 -63°; C3-N4-C6-C7 -120°; C10-C11-C12-O13 -177°", "energy_above_the_lowest_kcal_per_mol": 0.67}
{"conformer": "4", "shape": "C2-C3-N4-C5 70°; C3-N4-C6-C7 -115°; C10-C11-C12-O13 16°", "energy_above_the_lowest_kcal_per_mol": 0.74}